Bond dissociation enthalpy by substituent, calculated (isolated molecules, 298.15 K, machine-learned potential, ±0.02 eV)

substituent	molecule	product	bond dissociation enthalpy (eV)
mercapto	[N-]=[N+]=NCC(=O)NCS	[N-]=[N+]=NCC(=O)[N]CS + [H]	4.717
methyl	CCNC(=O)CN=[N+]=[N-]	CC[N]C(=O)CN=[N+]=[N-] + [H]	4.735
vinyl	C=CCNC(=O)CN=[N+]=[N-]	C=CC[N]C(=O)CN=[N+]=[N-] + [H]	4.757
benzyl	[N-]=[N+]=NCC(=O)NCCc1ccccc1	[N-]=[N+]=NCC(=O)[N]CCc1ccccc1 + [H]	4.763
phenyl	[N-]=[N+]=NCC(=O)NCc1ccccc1	[N-]=[N+]=NCC(=O)[N]Cc1ccccc1 + [H]	4.770
H	CNC(=O)CN=[N+]=[N-]	C[N]C(=O)CN=[N+]=[N-] + [H]	4.791
formyl	[N-]=[N+]=NCC(=O)NCC=O	[N-]=[N+]=NCC(=O)[N]CC=O + [H]	4.793
acetoxy	CC(=O)OCNC(=O)CN=[N+]=[N-]	CC(=O)OC[N]C(=O)CN=[N+]=[N-] + [H]	4.930